**Deprotonation enthalpies, calculated (isolated molecules, 298.15 K, ±2 kJ/mol)**

Fc1cnoc1S:

ion formed: atom; deprotonation enthalpy (kJ/mol)
Fc1cnoc1[S-]: S; 1348.8

CCCC(N)(O)OC:

CCCC(N)([O-])OC: O; 1505.9
CCCC([NH-])(O)OC: N; 1575.1

C#Cc1cccc2ccc(F)cc12:

[C-]#Cc1cccc2ccc(F)cc12: C; 1529.8

CC(=O)Nc1cc2cccc(C3CC3)c2[nH]1:

CC(=O)[N-]c1cc2cccc(C3CC3)c2[nH]1: N; 1412.0
CC(=O)Nc1cc2cccc(C3CC3)c2[n-]1: N; 1427.3
[CH2-]C(=O)Nc1cc2cccc(C3CC3)c2[nH]1: C; 1496.0

O=C(O)CC=CCC(F)(F)F:

O=C([O-])CC=CCC(F)(F)F: O; 1413.8
O=C(O)[CH-]C=CCC(F)(F)F: C; 1450.0

O=Cc1cscc1S:

O=Cc1cscc1[S-]: S; 1389.5

COCOC(=O)C(O)C#N:

COCOC(=O)[C-](O)C#N: C; 1408.2
COCOC(=O)C([O-])C#N: O; 1456.7

C#CCC=NCS(C)(=O)=O:

C#CCC=N[CH-]S(C)(=O)=O: C; 1480.5
C#CCC=NCS([CH2-])(=O)=O: C; 1519.2
[C-]#CCC=NCS(C)(=O)=O: C; 1528.9